**Enthalpies of homolysis, calculated (gas phase, 298.15 K, ±0.5 kcal/mol)**

Nc1ccc(C=O)[nH]1

| bond | radicals formed | enthalpy of homolysis (kcal/mol) |
| --- | --- | --- |
| C-H | Nc1[c]cc(C=O)[nH]1 + [H] (hydrogen atom) | 120.0 |
| C-H | Nc1c[c]c(C=O)[nH]1 + [H] (hydrogen atom) | 119.5 |
| C-C | Nc1cc[c][nH]1 + [CH]=O (formyl radical) | 112.3 |
| C-N | [NH2] (amino radical) + O=Cc1cc[c][nH]1 | 109.9 |
| C-H | Nc1ccc([C]=O)[nH]1 + [H] (hydrogen atom) | 92.1 |
| N-H | NC1=CC=C(C=O)[N]1 + [H] (hydrogen atom) | 82.5 |
| N-H | [NH]c1ccc(C=O)[nH]1 + [H] (hydrogen atom) | 80.7 |

NC1CCNC1

| bond | radicals formed | enthalpy of homolysis (kcal/mol) |
| --- | --- | --- |
| N-H | [NH]C1CCNC1 + [H] (hydrogen atom) | 99.2 |
| C-H | NC1[CH]CNC1 + [H] (hydrogen atom) | 98.1 |
| N-H | NC1CC[N]C1 + [H] (hydrogen atom) | 91.4 |
| C-H | N[C]1CCNC1 + [H] (hydrogen atom) | 91.3 |
| C-H | NC1[CH]NCC1 + [H] (hydrogen atom) | 91.1 |
| C-H | NC1C[CH]NC1 + [H] (hydrogen atom) | 90.8 |
| C-N | [NH2] (amino radical) + [CH]1CCNC1 | 84.3 |

CC(C)(C)c1ccc(C2CC2)s1

| bond | radicals formed | enthalpy of homolysis (kcal/mol) |
| --- | --- | --- |
| C-C | CC(C)(C)c1cc[c]s1 + [CH]1CC1 | 116.9 |
| C-H | CC(C)(C)c1c[c]c(C2CC2)s1 + [H] (hydrogen atom) | 115.0 |
| C-H | CC(C)(C)c1[c]cc(C2CC2)s1 + [H] (hydrogen atom) | 114.4 |
| C-H | CC(C)(C)c1ccc(C2[CH]C2)s1 + [H] (hydrogen atom) | 108.5 |
| C-C | C[C](C)C (tert-butyl radical) + [c]1ccc(C2CC2)s1 | 104.6 |
| C-H | [CH2]C(C)(C)c1ccc(C2CC2)s1 + [H] (hydrogen atom) | 102.5 |
| C-H | CC(C)(C)c1ccc([C]2CC2)s1 + [H] (hydrogen atom) | 94.5 |
| C-C | [CH3] (methyl radical) + C[C](C)c1ccc(C2CC2)s1 | 72.7 |